# Bond lengths and angles (computed, isolated molecules, atoms numbered as in the SMILES, hydrogens last)

## CC[C@]1(C(F)(F)F)O[C@](F)(S(N)(=O)=O)O[C@]1(N(C)C)S(C)(=O)=O

bond: length (Å)
C1-C2: 1.526
C2-C3: 1.526
C3-C4: 1.553
C4-F5: 1.327
C4-F6: 1.336
C4-F7: 1.332
C3-O8: 1.433
O8-C9: 1.371
C9-F10: 1.345
C9-S11: 1.874
S11-N12: 1.609
S11=O13: 1.419
S11=O14: 1.423
C9-O15: 1.384
O15-C16: 1.407
C16-N17: 1.412
N17-C18: 1.452
N17-C19: 1.455
C16-S20: 1.900
S20-C21: 1.764
S20=O22: 1.444
S20=O23: 1.435
C16-C3: 1.571

angle: value (degrees)
C1-C2-C3: 115.6
C2-C3-C4: 111.3
C2-C3-O8: 108.7
C2-C3-C16: 116.6
C4-C3-O8: 107.2
C4-C3-C16: 110.8
O8-C3-C16: 101.3
C3-C4-F5: 113.8
C3-C4-F6: 110.5
C3-C4-F7: 109.7
F5-C4-F6: 108.1
F5-C4-F7: 106.8
F6-C4-F7: 107.6
C3-O8-C9: 109.4

## CC[C@]1(C(F)(F)F)O[C@](F)(S(N)(=O)=O)O[C@@]1(N(C)C)S(C)(=O)=O

bond: length (Å)
C1-C2: 1.525
C2-C3: 1.531
C3-C4: 1.538
C4-F5: 1.335
C4-F6: 1.330
C4-F7: 1.328
C3-O8: 1.437
O8-C9: 1.362
C9-F10: 1.360
C9-S11: 1.840
S11-N12: 1.617
S11=O13: 1.421
S11=O14: 1.418
C9-O15: 1.364
O15-C16: 1.420
C16-N17: 1.417
N17-C18: 1.461
N17-C19: 1.458
C16-S20: 1.901
S20-C21: 1.769
S20=O22: 1.432
S20=O23: 1.434
C16-C3: 1.599

angle: value (degrees)
C1-C2-C3: 116.2
C2-C3-C4: 111.6
C2-C3-O8: 110.1
C2-C3-C16: 110.1
C4-C3-O8: 103.3
C4-C3-C16: 118.6
O8-C3-C16: 102.2
C3-C4-F5: 110.0
C3-C4-F6: 112.8
C3-C4-F7: 111.2
F5-C4-F6: 106.0
F5-C4-F7: 107.6
F6-C4-F7: 109.0
C3-O8-C9: 110.4